Enthalpies of isomers, computed (gas phase, 298.15 K):

**C7H10N2 (±0.19 kcal/mol)**

isomer: enthalpy above the lowest of these (kcal/mol)
N#CC/N=C/C1CCC1: 0.0
N#CC/N=C\C1CCC1: 3.1

**C7H10N8O4 (±0.8 kcal/mol)**

NNc1nnc(C(N)=O)nc1C(=O)OCN(N)C=O: 0.0
NN(CCO)c1nc(NO)nc2[nH]c([N+](=O)[O-])nc12: 63.9

**C7H8N2O3 (±0.2 kcal/mol)**

C/N=C(/C[N+](=O)[O-])c1ccco1: 0.0
C/N=C(\C[N+](=O)[O-])c1ccco1: 2.0

**C15H26N4 (±0.3 kcal/mol)**

c1nnc(CCC[C@H]2CCC[C@H]3CCNCC[C@@H]23)[nH]1: 0.0
c1nnc(CCC[C@H]2CCC[C@@H]3CCNCC[C@H]23)[nH]1: 1.5
c1nnc(CCC[C@H]2CCC[C@H]3CCNCC[C@H]23)[nH]1: 2.3
c1nnc(CCC[C@H]2CCC[C@@H]3CCNCC[C@@H]23)[nH]1: 4.5

**C7H10N4O (±0.5 kcal/mol)**

CC(=O)CNc1nccc(N)n1: 0.0
CN(C)c1nccnc1C(N)=O: 14.7
CC(C)(C(N)=O)c1nccnn1: 27.1
c1nnc2c(n1)COCNCC2: 55.7

**C4H6BrNO (±0.3 kcal/mol)**

O=C1CC[C@H](Br)N1: 0.0
O=C1C[C@H](Br)CN1: 4.3
O=C1CCCN1Br: 27.6
N#CCCOCBr: 31.7

**C17H29FN2O2 (±0.3 kcal/mol)**

C[C@H]([C@H]1CC[C@H]2CNCC[C@@H]2C1)[C@@]1(CF)CCCN1C(=O)O: 0.0
C[C@H]([C@H]1CC[C@@H]2CNCC[C@@H]2C1)[C@@]1(CF)CCCN1C(=O)O: 2.2
C[C@H]([C@H]1CC[C@@H]2CNCC[C@H]2C1)[C@@]1(CF)CCCN1C(=O)O: 5.4
C[C@H]([C@H]1CC[C@H]2CNCC[C@H]2C1)[C@]1(CF)CCCN1C(=O)O: 7.2

**C7H8FNO (±0.2 kcal/mol)**

C=C(CC#N)CO/C=C\F: 0.0
C=C(CC#N)CO/C=C/F: 1.1